# Conformers (computed, gas phase, atoms numbered as in the SMILES, hydrogens last, ±0.4 kJ/mol)

## OB(O)C=C=COc1ccccc1

| conformer | shape | relative energy (kJ/mol) |
| --- | --- | --- |
| 1 | H14-O1-B2-O3 -180°; O1-B2-O3-H15 0°; O1-B2-C4-C5 3°; C5-C6-O7-C8 -3°; C6-O7-C8-C9 -90° | 0.00 |
| 2 | H14-O1-B2-O3 179°; O1-B2-O3-H15 0°; O1-B2-C4-C5 -3°; C5-C6-O7-C8 -143°; C6-O7-C8-C9 -161° | 0.37 |
| 3 | H14-O1-B2-O3 179°; O1-B2-O3-H15 178°; O1-B2-C4-C5 169°; C5-C6-O7-C8 7°; C6-O7-C8-C9 65° | 9.20 |
| 4 | H14-O1-B2-O3 0°; O1-B2-O3-H15 0°; O1-B2-C4-C5 0°; C5-C6-O7-C8 8°; C6-O7-C8-C9 64° | 20.88 |

## OB(O)C=C=Cc1cccs1

| conformer | shape | relative energy (kJ/mol) |
| --- | --- | --- |
| 1 | H12-O1-B2-O3 -179°; O1-B2-O3-H13 0°; O1-B2-C4-C5 1°; C5-C6-C7-C8 -178° | 0.00 |
| 2 | H12-O1-B2-O3 0°; O1-B2-O3-H13 180°; O1-B2-C4-C5 179°; C5-C6-C7-C8 -3° | 3.26 |
| 3 | H12-O1-B2-O3 -180°; O1-B2-O3-H13 1°; O1-B2-C4-C5 -178°; C5-C6-C7-C8 179° | 9.97 |
| 4 | H12-O1-B2-O3 -180°; O1-B2-O3-H13 -180°; O1-B2-C4-C5 180°; C5-C6-C7-C8 4° | 13.20 |

## OC=C=CCCl

| conformer | shape | relative energy (kJ/mol) |
| --- | --- | --- |
| 1 | H7-O1-C2-C3 0°; C3-C4-C5-Cl6 -118° | 0.00 |
| 2 | H7-O1-C2-C3 -1°; C3-C4-C5-Cl6 -120° | 1.12 |
| 3 | H7-O1-C2-C3 -179°; C3-C4-C5-Cl6 -120° | 8.57 |

## OC=C=CCF

| conformer | shape | relative energy (kJ/mol) |
| --- | --- | --- |
| 1 | H7-O1-C2-C3 1°; C3-C4-C5-F6 -124° | 0.00 |
| 2 | H7-O1-C2-C3 3°; C3-C4-C5-F6 3° | 3.70 |

## OC=C=CCO

| conformer | shape | relative energy (kJ/mol) |
| --- | --- | --- |
| 1 | H7-O1-C2-C3 -3°; C3-C4-C5-O6 -7°; C4-C5-O6-H12 31° | 0.00 |
| 2 | H7-O1-C2-C3 0°; C3-C4-C5-O6 122°; C4-C5-O6-H12 -60° | 2.63 |
| 3 | H7-O1-C2-C3 0°; C3-C4-C5-O6 126°; C4-C5-O6-H12 172° | 6.84 |
| 4 | H7-O1-C2-C3 -1°; C3-C4-C5-O6 -130°; C4-C5-O6-H12 -171° | 7.97 |

## OC=C=Cc1ccc(F)cc1

| conformer | shape | relative energy (kJ/mol) |
| --- | --- | --- |
| 1 | H12-O1-C2-C3 0°; C3-C4-C5-C6 2° | 0.00 |
| 2 | H12-O1-C2-C3 180°; C3-C4-C5-C6 -177° | 9.15 |